Geometry of C#Cc1cc(/C=N/O)n[nH]1, C6H5N3O (calculated, isolated molecules, Å, at the energy minimum)

Rotational constants (GHz): 4.581, 0.621, 0.547

15
C#Cc1cc(/C=N/O)n[nH]1
C 0.2015 1.3124 0.6973
N 0.3476 0.7232 -1.4691
C 0.0214 -0.3483 -0.7421
H -0.0400 -1.6696 -2.4902
C -0.0837 -0.0346 0.6284
C -0.1722 -1.6211 -1.4139
O -0.6281 -3.7642 -1.5596
H -0.3325 -0.6920 1.4401
H 0.3470 3.6562 3.5370
H -0.8686 -4.4579 -0.9419
H 0.6842 2.6390 -0.8866
C 0.2570 2.2109 1.7915
C 0.3064 2.9832 2.7168
N -0.4917 -2.6497 -0.7286
N 0.4517 1.7126 -0.5791